# Conformers, calculated (isolated molecules, atoms numbered as in the SMILES, hydrogens last, ±0.1 kcal/mol)

## CC[C@@H]1CN[C@H](O[C@@H]2CC[C@H]3CCC[C@@H]3[C@H]2O)[C@@H]1S(N)(=O)=O

conformer  shape                                                                                                                                                                                                                                                           relative energy (kcal/mol)
1          C1-C2-C3-C4 -162°; N5-C6-O7-C8 106°; C6-O7-C8-C9 -81°; C15-C16-O17-H47 -168°; C6-C18-S19-N20 42°; O7 on C8 equatorial; C12 on C11 equatorial; C14 on C15 equatorial; O17 on C16 equatorial; hydrogen bond O17-H···O22 2.00 Å; hydrogen bond N20-H···O17 2.05 Å  0.00
2          C1-C2-C3-C4 49°; N5-C6-O7-C8 113°; C6-O7-C8-C9 -79°; C15-C16-O17-H47 -170°; C6-C18-S19-N20 53°; O7 on C8 equatorial; C12 on C11 equatorial; C14 on C15 equatorial; O17 on C16 equatorial; hydrogen bond O17-H···O21 2.02 Å; hydrogen bond N20-H···O17 2.02 Å    1.87
3          C1-C2-C3-C4 32°; N5-C6-O7-C8 85°; C6-O7-C8-C9 -138°; C15-C16-O17-H47 -163°; C6-C18-S19-N20 -73°; O7 on C8 equatorial; C12 on C11 equatorial; C14 on C15 equatorial; O17 on C16 equatorial; hydrogen bond O17-H···O21 1.93 Å; hydrogen bond N20-H···O7 2.24 Å    4.21
4          C1-C2-C3-C4 -170°; N5-C6-O7-C8 76°; C6-O7-C8-C9 -139°; C15-C16-O17-H47 -61°; C6-C18-S19-N20 69°; O7 on C8 equatorial; C12 on C11 equatorial; C14 on C15 equatorial; O17 on C16 equatorial; hydrogen bond N5-H···O22 2.27 Å; hydrogen bond N20-H···O7 2.15 Å     5.19
5          C1-C2-C3-C4 -174°; N5-C6-O7-C8 159°; C6-O7-C8-C9 -69°; C15-C16-O17-H47 -176°; C6-C18-S19-N20 77°; O7 on C8 equatorial; C12 on C11 equatorial; C14 on C15 equatorial; O17 on C16 equatorial; hydrogen bond N20-H···O17 1.90 Å                                    6.51

## CNc1cnc2ccc(C(C)=O)c(CO)c2n1

conformer  shape                                                                                                               relative energy (kcal/mol)
1          C1-N2-C3-C4 173°; C8-C9-C10-C11 -37°; C9-C13-C14-O15 -126°; C13-C14-O15-H30 -60°; hydrogen bond O15-H···N17 2.00 Å  0.00
2          C1-N2-C3-C4 178°; C8-C9-C10-C11 35°; C9-C13-C14-O15 126°; C13-C14-O15-H30 60°; hydrogen bond O15-H···N17 2.00 Å     0.08
3          C1-N2-C3-C4 174°; C8-C9-C10-C11 135°; C9-C13-C14-O15 115°; C13-C14-O15-H30 63°; hydrogen bond O15-H···N17 2.21 Å    0.51
4          C1-N2-C3-C4 -16°; C8-C9-C10-C11 -29°; C9-C13-C14-O15 80°; C13-C14-O15-H30 -71°; hydrogen bond O15-H···O12 2.00 Å    0.73
5          C1-N2-C3-C4 172°; C8-C9-C10-C11 134°; C9-C13-C14-O15 -126°; C13-C14-O15-H30 -59°; hydrogen bond O15-H···N17 1.99 Å  1.60

## N[C@@H](COc1cc[nH]c1)B(O)O

conformer  shape                                                                                                                           relative energy (kcal/mol)
1          H13-N1-C2-C3 -43°; N1-C2-C3-O4 60°; C2-C3-O4-C5 -179°; C3-O4-C5-C6 177°; N1-C2-B10-O11 -169°; hydrogen bond O12-H···N1 2.16 Å   0.00
2          H13-N1-C2-C3 -52°; N1-C2-C3-O4 -59°; C2-C3-O4-C5 178°; C3-O4-C5-C6 -179°; N1-C2-B10-O11 -162°; hydrogen bond O12-H···N1 2.17 Å  0.05
3          H13-N1-C2-C3 47°; N1-C2-C3-O4 -64°; C2-C3-O4-C5 177°; C3-O4-C5-C6 -3°; N1-C2-B10-O11 164°; hydrogen bond O12-H···N1 2.16 Å      3.71
4          H13-N1-C2-C3 -58°; N1-C2-C3-O4 69°; C2-C3-O4-C5 -180°; C3-O4-C5-C6 -2°; N1-C2-B10-O11 -177°                                     8.08

## N[C@@H](OCCCO)c1nnc(C(=O)O)o1

conformer  shape                                                                                                                         relative energy (kcal/mol)
1          H16-N1-C2-O3 61°; N1-C2-O3-C4 -170°; C2-O3-C4-C5 -179°; O3-C4-C5-C6 62°; C4-C5-C6-O7 -74°; hydrogen bond O7-H···O3 2.07 Å     0.00
2          H16-N1-C2-O3 62°; N1-C2-O3-C4 -170°; C2-O3-C4-C5 -151°; O3-C4-C5-C6 62°; C4-C5-C6-O7 57°                                      0.14
3          H16-N1-C2-O3 62°; N1-C2-O3-C4 -172°; C2-O3-C4-C5 -102°; O3-C4-C5-C6 179°; C4-C5-C6-O7 -59°; hydrogen bond O14-H···N10 2.19 Å  0.39
4          H16-N1-C2-O3 60°; N1-C2-O3-C4 -164°; C2-O3-C4-C5 -178°; O3-C4-C5-C6 -61°; C4-C5-C6-O7 -180°                                   0.94
5          H16-N1-C2-O3 60°; N1-C2-O3-C4 -167°; C2-O3-C4-C5 -178°; O3-C4-C5-C6 -179°; C4-C5-C6-O7 -63°                                   1.61

## C=C(C)C[C@@H](C#N)C(C)C

conformer  shape                                                 relative energy (kcal/mol)
1          C1-C2-C4-C5 121°; C2-C4-C5-C6 179°; C4-C5-C8-C9 -62°  0.00
2          C1-C2-C4-C5 -107°; C2-C4-C5-C6 67°; C4-C5-C8-C9 -61°  0.71
3          C1-C2-C4-C5 -120°; C2-C4-C5-C6 -75°; C4-C5-C8-C9 59°  1.07
4          C1-C2-C4-C5 -116°; C2-C4-C5-C6 55°; C4-C5-C8-C9 60°   1.26
5          C1-C2-C4-C5 -104°; C2-C4-C5-C6 67°; C4-C5-C8-C9 -57°  1.59

## N=C(CO)OCC1CC1

conformer  shape                                                                                                                     relative energy (kcal/mol)
1          N1-C2-C3-O4 -7°; C2-C3-O4-H13 -79°; N1-C2-O5-C6 -1°; C2-O5-C6-C7 -179°; O5-C6-C7-C8 151°                                  0.00
2          N1-C2-C3-O4 7°; C2-C3-O4-H13 78°; N1-C2-O5-C6 2°; C2-O5-C6-C7 77°; O5-C6-C7-C8 146°                                       0.07
3          N1-C2-C3-O4 7°; C2-C3-O4-H13 77°; N1-C2-O5-C6 3°; C2-O5-C6-C7 94°; O5-C6-C7-C8 -156°; hydrogen bond N1-H···O4 2.30 Å      0.34
4          N1-C2-C3-O4 1°; C2-C3-O4-H13 -179°; N1-C2-O5-C6 0°; C2-O5-C6-C7 -179°; O5-C6-C7-C8 -152°; hydrogen bond N1-H···O4 2.20 Å  0.34
5          N1-C2-C3-O4 -2°; C2-C3-O4-H13 2°; N1-C2-O5-C6 -1°; C2-O5-C6-C7 179°; O5-C6-C7-C8 -151°; hydrogen bond O4-H···N1 2.03 Å    0.42